Acidities, computed (gas phase, 298.15 K, ±1.9 kJ/mol)

**CC(=O)CCC(O)O**

ion formed          atom  deprotonation enthalpy (kJ/mol)
CC(=O)[CH-]CC(O)O   C     1460
[CH2-]C(=O)CCC(O)O  C     1474
CC(=O)CCC([O-])O    O     1498

**CC(=O)NC(O)CC=O**

ion formed            atom  deprotonation enthalpy (kJ/mol)
CC(=O)NC(O)[CH-]C=O   C     1442
CC(=O)[N-]C(O)CC=O    N     1451
CC(=O)NC([O-])CC=O    O     1481
[CH2-]C(=O)NC(O)CC=O  C     1522

**CC(=O)NCCO**

ion formed       atom  deprotonation enthalpy (kJ/mol)
CC(=O)[N-]CCO    N     1469
CC(=O)NCC[O-]    O     1516
[CH2-]C(=O)NCCO  C     1559

**CC(=O)OC(C)O**

ion formed         atom  deprotonation enthalpy (kJ/mol)
[CH2-]C(=O)OC(C)O  C     1522

**CC(=O)OCC(N)O**

ion formed          atom  deprotonation enthalpy (kJ/mol)
[CH2-]C(=O)OCC(N)O  C     1500
CC(=O)OCC(N)[O-]    O     1532
CC(=O)OCC([NH-])O   N     1578

**CC(=O)OCC(O)C#N**

ion formed            atom  deprotonation enthalpy (kJ/mol)
[CH2-]C(=O)OCC(O)C#N  C     1465
CC(=O)OCC([O-])C#N    O     1468